# Reaction thermochemistry, computed (isolated molecules, 298.15 K, machine-learned potential, ±0.8 kcal/mol)

reaction: type | ΔH (kcal/mol) | Gibbs energy of reaction (kcal/mol) | log10 K
Fc1nc(-c2ccccc2)c[nH]1 + ClCl (chlorine) -> Fc1nc(-c2cccc(Cl)c2)c[nH]1 + Cl (hydrogen chloride): chlorination of the aromatic ring | -29.7 | -29.1 | 21.3
Fc1nc(-c2ccccc2)c[nH]1 + O[N+](=O)[O-] (nitric acid) -> O=[N+]([O-])c1ccc(-c2c[nH]c(F)n2)cc1 + O (water): nitration of the aromatic ring with nitric acid | -31.2 | -29.8 | 21.9